Relaxed molecules: calculated positions (nm); atoms in the order of the SMILES, hydrogens last

atom x y z
C1 0.0114 -0.0400 -0.4135
C2 -0.0310 0.0719 -0.3551
C3 -0.0709 0.0780 -0.2119
Br4 -0.2621 0.1268 -0.2042
C5 0.0109 0.1784 -0.1326
C6 -0.0203 0.1818 0.0169
C7 0.0635 0.2819 0.0917
C8 0.1607 0.3579 0.0414
C9 -0.0064 0.0443 0.0789
C10 -0.1180 -0.0298 0.1155
C11 -0.1064 -0.1586 0.1682
C12 0.0198 -0.2145 0.1844
O13 0.0433 -0.3387 0.2344
C14 -0.0698 -0.4148 0.2720
C15 0.1332 -0.1412 0.1485
C16 0.1198 -0.0138 0.0967
H17 0.0428 -0.0410 -0.5169
H18 0.0156 -0.1334 -0.3590
H19 -0.0357 0.1650 -0.4105
H20 -0.0670 -0.0206 -0.1663
H21 -0.0026 0.2777 -0.1759
H22 0.1158 0.1505 -0.1469
H23 -0.1249 0.2117 0.0286
H24 0.0409 0.2896 0.1975
H25 0.2152 0.4266 0.1045
H26 0.1884 0.3547 -0.0631
H27 -0.2166 0.0127 0.1019
H28 -0.1956 -0.2128 0.1955
H29 -0.1356 -0.4326 0.1868
H30 -0.0314 -0.5095 0.3085
H31 -0.1260 -0.3653 0.3514
H32 0.2305 -0.1862 0.1625
H33 0.2085 0.0426 0.0703

SMILES: C=C[C@H](Br)C[C@H](C=C)c1ccc(OC)cc1

atom x y z
O1 -0.2869 -0.0547 -0.3601
C2 -0.2278 -0.0593 -0.2559
O3 -0.1303 -0.1478 -0.2335
C4 -0.2646 0.0318 -0.1390
C5 -0.1496 0.0858 -0.0592
C6 -0.1374 0.2207 -0.0287
C7 -0.0279 0.2579 0.0482
N8 0.0632 0.1711 0.0915
C9 0.0440 0.0434 0.0564
C10 0.1427 -0.0540 0.1006
C11 0.2573 -0.0300 0.1722
C12 0.3310 -0.1482 0.1972
C13 0.2708 -0.2591 0.1438
S14 0.1250 -0.2209 0.0635
N15 -0.0588 -0.0024 -0.0164
H16 -0.0902 -0.1291 -0.1462
H17 -0.3257 0.1123 -0.1788
H18 -0.3271 -0.0281 -0.0722
H19 -0.2095 0.2932 -0.0632
H20 -0.0124 0.3612 0.0762
H21 0.2854 0.0690 0.2044
H22 0.4240 -0.1515 0.2515
H23 0.3048 -0.3612 0.1476

SMILES: O=C(O)Cc1ccnc(-c2cccs2)n1

atom x y z
C1 0.0387 -0.1592 0.2293
C2 0.0251 -0.0206 0.1722
C3 0.0241 0.0870 0.2526
N4 0.0432 0.0849 0.3908
C5 0.0088 -0.0050 0.0266
C6 -0.0549 -0.1042 -0.0489
C7 -0.0737 -0.0899 -0.1858
C8 -0.0292 0.0237 -0.2532
C9 -0.0468 0.0373 -0.4018
C10 0.0352 0.1222 -0.1787
C11 0.0547 0.1080 -0.0419
H12 -0.0577 -0.2018 0.2583
H13 0.0837 -0.2266 0.1566
H14 0.1030 -0.1591 0.3173
H15 0.0119 0.1861 0.2112
H16 0.0021 0.1629 0.4391
H17 0.0200 -0.0020 0.4358
H18 -0.0920 -0.1931 0.0002
H19 -0.1243 -0.1682 -0.2409
H20 -0.1435 -0.0013 -0.4338
H21 0.0302 -0.0182 -0.4556
H22 -0.0399 0.1415 -0.4327
H23 0.0722 0.2109 -0.2287
H24 0.1087 0.1847 0.0119

SMILES: C/C(=C\N)c1ccc(C)cc1